Isomers of C11H12BrF3N2O2, calculated (gas phase, 298.15 K, ±0.8 kcal/mol)

isomer	enthalpy above the lowest of these (kcal/mol)
COCC[C@H]1CCc2nnc(Br)c(OC(F)(F)F)c21	54.2
O=C(OCBr)n1c(CC(F)(F)F)nc2c1CCCC2	0.0